Calculated bonds broken and formed (gas phase, 298.15 K, bond dissociation enthalpies in kJ/mol, from a machine-learned potential, ±2 kJ/mol):

CC(=O)C(=S)Cc1ccc(F)cc1 + O (water) → CO (methanol) + O=CC(=S)Cc1ccc(F)cc1: ΔH 90.1 kJ/mol
  broken: C-C in CC(=O)C(=S)Cc1ccc(F)cc1 283.7, O-H in O (water) 496.4
  formed: C-O in CO (methanol) 384.1, C-H in O=CC(=S)Cc1ccc(F)cc1 305.9